# Calculated enthalpies of homolysis (isolated molecules, 298.15 K, some bonds left out, ±0.5 kcal/mol)

## ON=Cn1cnnc1

bond,radicals formed,enthalpy of homolysis (kcal/mol)
C-H,ON=Cn1[c]nnc1 + hydrogen atom ([H]),118.5
C-H,ON=[C]n1cnnc1 + hydrogen atom ([H]),108.4
C-N,[CH]=NO + C1=NN=C[N]1,94.9
O-H,[O]N=Cn1cnnc1 + hydrogen atom ([H]),87.4
N-O,hydroxyl radical ([OH]) + [N]=Cn1cnnc1,64.8

## OCC1CCC(F)C1

bond,radicals formed,enthalpy of homolysis (kcal/mol)
C-F,OCC1C[CH]CC1 + fluorine atom ([F]),113.5
O-H,[O]CC1CCC(F)C1 + hydrogen atom ([H]),105.1
C-H,OCC1CC[C](F)C1 + hydrogen atom ([H]),99.2
C-H,OCC1[CH]C(F)CC1 + hydrogen atom ([H]),98.4
C-H,OCC1C[CH]C(F)C1 + hydrogen atom ([H]),98.0
C-H,OCC1[CH]CC(F)C1 + hydrogen atom ([H]),97.6
C-H,OC[C]1CCC(F)C1 + hydrogen atom ([H]),96.5
C-O,hydroxyl radical ([OH]) + [CH2]C1CCC(F)C1,94.6
C-H,O[CH]C1CCC(F)C1 + hydrogen atom ([H]),93.8
C-C,[CH2]O + FC1C[CH]CC1,84.1

## O=C(C=CO)Cc1cccs1

bond,radicals formed,enthalpy of homolysis (kcal/mol)
C-O,[CH]=CC(=O)Cc1cccs1 + hydroxyl radical ([OH]),119.6
C-H,O=C(C=CO)Cc1cc[c]s1 + hydrogen atom ([H]),117.7
C-H,O=C([C]=CO)Cc1cccs1 + hydrogen atom ([H]),116.5
C-H,O=C(C=CO)Cc1c[c]cs1 + hydrogen atom ([H]),115.5
C-H,O=C(C=CO)Cc1[c]ccs1 + hydrogen atom ([H]),115.4
C-C,O=[C]Cc1cccs1 + [CH]=CO,108.2
C-C,[CH2]C(=O)C=CO + [c]1cccs1,101.2
O-H,[O]C=CC(=O)Cc1cccs1 + hydrogen atom ([H]),94.3
C-H,O=C([CH]c1cccs1)C=CO + hydrogen atom ([H]),81.8
C-C,O=[C]C=CO + [CH2]c1cccs1,72.7

## C#Cc1ccc2c(C#N)c[nH]c2c1

bond,radicals formed,enthalpy of homolysis (kcal/mol)
C-C,C#Cc1ccc2[c]c[nH]c2c1 + [C]#N,142.6
C-C,[C]#C + N#Cc1c[nH]c2c[c]ccc12,140.1
C-H,[C]#Cc1ccc2c(C#N)c[nH]c2c1 + hydrogen atom ([H]),129.9
C-H,C#Cc1ccc2c(C#N)[c][nH]c2c1 + hydrogen atom ([H]),120.8
C-H,C#Cc1[c]c2[nH]cc(C#N)c2cc1 + hydrogen atom ([H]),115.3
C-H,C#Cc1c[c]c2c(C#N)c[nH]c2c1 + hydrogen atom ([H]),114.6
C-H,C#Cc1[c]cc2c(C#N)c[nH]c2c1 + hydrogen atom ([H]),114.6
N-H,C#Cc1ccc2c(c1)[N]C=C2C#N + hydrogen atom ([H]),92.7